Deprotonation enthalpies (computed, gas phase, 298.15 K, machine-learned potential, ±0.5 kcal/mol)

**CC(=O)OC(c1ccccc1)c1ccc(F)cc1**

ion formed: atom; deprotonation enthalpy (kcal/mol)
- [CH2-]C(=O)OC(c1ccccc1)c1ccc(F)cc1: C; 363.1

**CC(=O)OCc1ccccc1**

- [CH2-]C(=O)OCc1ccccc1: C; 368.1

**CC(C)(C)C(C(N)=O)c1ccccc1**

- CC(C)(C)C(C([NH-])=O)c1ccccc1: N; 354.2
- CC(C)(C)[C-](C(N)=O)c1ccccc1: C; 365.8

**CC(C)(C)C(C=O)c1ccccc1**

- CC(C)(C)[C-](C=O)c1ccccc1: C; 353.6

**CC(CC(=O)O)c1ccccc1**

- CC(CC(=O)[O-])c1ccccc1: O; 342.4
- CC([CH-]C(=O)O)c1ccccc1: C; 363.8

**CC(CCO)c1ccccc1**

- CC(CC[O-])c1ccccc1: O; 370.8

**CC(CN)c1ccccc1**

- CC(C[NH-])c1ccccc1: N; 391.6

**CC(CO)c1ccccc1**

- CC(C[O-])c1ccccc1: O; 370.8